Computed conformers (isolated molecules, atoms numbered as in the SMILES, hydrogens last, ±0.1 kcal/mol):

**C=C(Cl)/C=C\c1ccc(Cl)cc1**

{"conformer": "1", "shape": "C1-C2-C4-C5 -49°; C4-C5-C6-C7 -41°", "delta_e_kcal_per_mol": 0.00}
{"conformer": "2", "shape": "C1-C2-C4-C5 152°; C4-C5-C6-C7 -39°", "delta_e_kcal_per_mol": 0.71}

**C=C(F)/C=C/C(=O)OC**

{"conformer": "1", "shape": "C1-C2-C4-C5 -180°; C4-C5-C6-O7 0°; C5-C6-O8-C9 180°", "delta_e_kcal_per_mol": 0.00}
{"conformer": "2", "shape": "C1-C2-C4-C5 -180°; C4-C5-C6-O7 180°; C5-C6-O8-C9 180°", "delta_e_kcal_per_mol": 0.82}
{"conformer": "3", "shape": "C1-C2-C4-C5 -25°; C4-C5-C6-O7 -1°; C5-C6-O8-C9 -180°", "delta_e_kcal_per_mol": 3.25}
{"conformer": "4", "shape": "C1-C2-C4-C5 -24°; C4-C5-C6-O7 179°; C5-C6-O8-C9 180°", "delta_e_kcal_per_mol": 3.77}

**C=C(F)/C=C\C(=O)OC**

{"conformer": "1", "shape": "C1-C2-C4-C5 -7°; C4-C5-C6-O7 6°; C5-C6-O8-C9 180°", "delta_e_kcal_per_mol": 0.00}
{"conformer": "2", "shape": "C1-C2-C4-C5 174°; C4-C5-C6-O7 114°; C5-C6-O8-C9 178°", "delta_e_kcal_per_mol": 0.56}
{"conformer": "3", "shape": "C1-C2-C4-C5 169°; C4-C5-C6-O7 -41°; C5-C6-O8-C9 177°", "delta_e_kcal_per_mol": 1.01}
{"conformer": "4", "shape": "C1-C2-C4-C5 -39°; C4-C5-C6-O7 119°; C5-C6-O8-C9 178°", "delta_e_kcal_per_mol": 1.98}
{"conformer": "5", "shape": "C1-C2-C4-C5 179°; C4-C5-C6-O7 -97°; C5-C6-O8-C9 -6°", "delta_e_kcal_per_mol": 6.73}

**C=C(F)/C=C/C(N)=O**

{"conformer": "1", "shape": "C1-C2-C4-C5 -180°; C4-C5-C6-N7 180°; C5-C6-N7-H13 179°", "delta_e_kcal_per_mol": 0.00}
{"conformer": "2", "shape": "C1-C2-C4-C5 178°; C4-C5-C6-N7 -26°; C5-C6-N7-H13 -26°", "delta_e_kcal_per_mol": 2.27}
{"conformer": "3", "shape": "C1-C2-C4-C5 26°; C4-C5-C6-N7 -180°; C5-C6-N7-H13 6°", "delta_e_kcal_per_mol": 3.65}
{"conformer": "4", "shape": "C1-C2-C4-C5 26°; C4-C5-C6-N7 -24°; C5-C6-N7-H13 -173°", "delta_e_kcal_per_mol": 4.81}